## Reaction thermochemistry, computed (gas phase, 298.15 K, machine-learned potential, ±0.5 kcal/mol)

reaction: type; heat of reaction (kcal/mol); Gibbs energy of reaction (kcal/mol)
OB(O)OC(O)Cl + Cl = OCOB(O)O + ClCl: reverse of the chlorination of a saturated carbon; 34.2; 32.9